# Calculated bond strengths (isolated molecules, 298.15 K, machine-learned potential, ±0.5 kcal/mol)

## O=c1cccc[nH]1

| bond | radicals formed | bond dissociation enthalpy (kcal/mol) |
| --- | --- | --- |
| C-H | O=c1cc[c]c[nH]1 + [H] | 116.8 |
| C-H | O=c1[c]ccc[nH]1 + [H] | 115.9 |
| C-H | O=c1ccc[c][nH]1 + [H] | 113.1 |
| C-H | O=c1c[c]cc[nH]1 + [H] | 111.1 |
| N-H | O=C1C=CC=C[N]1 + [H] | 96.4 |

## C#Cc1cc(=O)cco1

| bond | radicals formed | bond dissociation enthalpy (kcal/mol) |
| --- | --- | --- |
| C-C | [C]#C + O=c1c[c]occ1 | 137.6 |
| C-H | [C]#Cc1cc(=O)cco1 + [H] | 132.7 |
| C-H | C#Cc1[c]c(=O)cco1 + [H] | 116.9 |
| C-H | C#Cc1cc(=O)[c]co1 + [H] | 116.6 |
| C-H | C#Cc1cc(=O)c[c]o1 + [H] | 113.0 |

## C=Cc1cc(=O)cco1

| bond | radicals formed | bond dissociation enthalpy (kcal/mol) |
| --- | --- | --- |
| C-C | [CH]=C + O=c1c[c]occ1 | 119.2 |
| C-H | C=Cc1cc(=O)[c]co1 + [H] | 116.6 |
| C-H | C=Cc1[c]c(=O)cco1 + [H] | 116.4 |
| C-H | [CH]=Cc1cc(=O)cco1 + [H] | 112.8 |
| C-H | C=Cc1cc(=O)c[c]o1 + [H] | 112.6 |
| C-H | C=[C]c1cc(=O)cco1 + [H] | 107.0 |

## CCc1cc(=O)cco1

| bond | radicals formed | bond dissociation enthalpy (kcal/mol) |
| --- | --- | --- |
| C-H | CCc1cc(=O)[c]co1 + [H] | 116.5 |
| C-H | CCc1[c]c(=O)cco1 + [H] | 115.9 |
| C-H | CCc1cc(=O)c[c]o1 + [H] | 112.4 |
| C-C | [CH2]C + O=c1c[c]occ1 | 106.1 |
| C-H | [CH2]Cc1cc(=O)cco1 + [H] | 102.4 |
| C-H | C[CH]c1cc(=O)cco1 + [H] | 87.7 |
| C-C | [CH3] + [CH2]c1cc(=O)cco1 | 78.8 |

## CSc1cc(=O)cco1

| bond | radicals formed | bond dissociation enthalpy (kcal/mol) |
| --- | --- | --- |
| C-H | CSc1[c]c(=O)cco1 + [H] | 116.5 |
| C-H | CSc1cc(=O)[c]co1 + [H] | 116.5 |
| C-H | CSc1cc(=O)c[c]o1 + [H] | 112.7 |
| C-H | [CH2]Sc1cc(=O)cco1 + [H] | 95.5 |
| C-S | C[S] + O=c1c[c]occ1 | 86.6 |
| C-S | [CH3] + O=c1ccoc([S])c1 | 68.7 |

## Cc1cc(=O)cco1

| bond | radicals formed | bond dissociation enthalpy (kcal/mol) |
| --- | --- | --- |
| C-H | Cc1cc(=O)[c]co1 + [H] | 116.4 |
| C-H | Cc1[c]c(=O)cco1 + [H] | 116.1 |
| C-H | Cc1cc(=O)c[c]o1 + [H] | 112.6 |
| C-C | [CH3] + O=c1c[c]occ1 | 107.3 |
| C-H | [CH2]c1cc(=O)cco1 + [H] | 91.0 |

## O=Cc1cc(=O)cco1

| bond | radicals formed | bond dissociation enthalpy (kcal/mol) |
| --- | --- | --- |
| C-H | O=Cc1cc(=O)[c]co1 + [H] | 116.8 |
| C-H | O=Cc1[c]c(=O)cco1 + [H] | 116.7 |
| C-H | O=Cc1cc(=O)c[c]o1 + [H] | 113.4 |
| C-C | [CH]=O + O=c1c[c]occ1 | 95.8 |
| C-H | O=[C]c1cc(=O)cco1 + [H] | 92.3 |

## O=c1ccoc(CO)c1

| bond | radicals formed | bond dissociation enthalpy (kcal/mol) |
| --- | --- | --- |
| C-H | O=c1[c]coc(CO)c1 + [H] | 116.5 |
| C-H | O=c1[c]c(CO)occ1 + [H] | 116.5 |
| C-H | O=c1c[c]oc(CO)c1 + [H] | 112.8 |
| O-H | [O]Cc1cc(=O)cco1 + [H] | 105.9 |
| C-C | O=c1c[c]occ1 + [CH2]O | 101.2 |
| C-H | O=c1ccoc([CH]O)c1 + [H] | 81.1 |
| C-O | [CH2]c1cc(=O)cco1 + [OH] | 80.8 |